Enthalpies of homolysis of COC1CCC(N(C)C)C(C(F)(F)F)C1 (calculated, gas phase, 298.15 K, ±3 kJ/mol)

bond  radicals formed                        enthalpy of homolysis (kJ/mol)
C-F   COC1CCC(N(C)C)C([C](F)F)C1 + [F]       532.1
C-H   COC1[CH]CC(N(C)C)C(C(F)(F)F)C1 + [H]   422.0
C-H   COC1[CH]C(C(F)(F)F)C(N(C)C)CC1 + [H]   418.1
C-H   COC1C[CH]C(N(C)C)C(C(F)(F)F)C1 + [H]   417.7
C-C   COC1C[CH]C(N(C)C)CC1 + F[C](F)F        412.5
C-H   COC1CCC(N(C)C)[C](C(F)(F)F)C1 + [H]    407.1
C-H   CO[C]1CCC(N(C)C)C(C(F)(F)F)C1 + [H]    400.2
C-H   [CH2]OC1CCC(N(C)C)C(C(F)(F)F)C1 + [H]  399.5
C-H   COC1CC[C](N(C)C)C(C(F)(F)F)C1 + [H]    387.3
C-H   [CH2]N(C)C1CCC(OC)CC1C(F)(F)F + [H]    383.3
C-O   C[O] + CN(C)C1CC[CH]CC1C(F)(F)F        363.8
C-O   [CH3] + CN(C)C1CCC([O])CC1C(F)(F)F     354.8
C-N   COC1CC[CH]C(C(F)(F)F)C1 + C[N]C        317.9
C-N   C[N]C1CCC(OC)CC1C(F)(F)F + [CH3]       317.1